Conformers, calculated (isolated molecules, atoms numbered as in the SMILES, hydrogens last, ±0.004 eV):

CN(/C=C/c1ccccc1)CC(N)=O:

{"conformer": "1", "shape": "C1-N2-C3-C4 -1°; C3-C4-C5-C6 -161°; C1-N2-C11-C12 -71°; N2-C11-C12-N13 -21°; C11-C12-N13-H27 -8°", "relative_energy_ev": 0.000}
{"conformer": "2", "shape": "C1-N2-C3-C4 -148°; C3-C4-C5-C6 17°; C1-N2-C11-C12 -148°; N2-C11-C12-N13 27°; C11-C12-N13-H27 -173°", "relative_energy_ev": 0.009}
{"conformer": "3", "shape": "C1-N2-C3-C4 -8°; C3-C4-C5-C6 -159°; C1-N2-C11-C12 77°; N2-C11-C12-N13 23°; C11-C12-N13-H27 176°", "relative_energy_ev": 0.017}

C#C/C=C/N[C@H](C=C)C1CCC1:

{"conformer": "1", "shape": "C3-C4-N5-C6 16°; C4-N5-C6-C7 -82°; N5-C6-C7-C8 -6°; N5-C6-C9-C10 -172°", "relative_energy_ev": 0.000}
{"conformer": "2", "shape": "C3-C4-N5-C6 157°; C4-N5-C6-C7 -77°; N5-C6-C7-C8 1°; N5-C6-C9-C10 -169°", "relative_energy_ev": 0.046}
{"conformer": "3", "shape": "C3-C4-N5-C6 -151°; C4-N5-C6-C7 -156°; N5-C6-C7-C8 8°; N5-C6-C9-C10 -65°", "relative_energy_ev": 0.058}
{"conformer": "4", "shape": "C3-C4-N5-C6 -11°; C4-N5-C6-C7 -66°; N5-C6-C7-C8 129°; N5-C6-C9-C10 69°", "relative_energy_ev": 0.064}
{"conformer": "5", "shape": "C3-C4-N5-C6 -11°; C4-N5-C6-C7 -70°; N5-C6-C7-C8 123°; N5-C6-C9-C10 55°", "relative_energy_ev": 0.074}

C#C/C=C\N[C@H](C=C)C1CCC1:

{"conformer": "1", "shape": "C3-C4-N5-C6 154°; C4-N5-C6-C7 -79°; N5-C6-C7-C8 -2°; N5-C6-C9-C10 54°", "relative_energy_ev": 0.000}
{"conformer": "2", "shape": "C3-C4-N5-C6 156°; C4-N5-C6-C7 -66°; N5-C6-C7-C8 121°; N5-C6-C9-C10 -65°", "relative_energy_ev": 0.017}
{"conformer": "3", "shape": "C3-C4-N5-C6 -154°; C4-N5-C6-C7 -64°; N5-C6-C7-C8 123°; N5-C6-C9-C10 -70°", "relative_energy_ev": 0.023}
{"conformer": "4", "shape": "C3-C4-N5-C6 -158°; C4-N5-C6-C7 -147°; N5-C6-C7-C8 6°; N5-C6-C9-C10 -51°", "relative_energy_ev": 0.034}
{"conformer": "5", "shape": "C3-C4-N5-C6 154°; C4-N5-C6-C7 -73°; N5-C6-C7-C8 118°; N5-C6-C9-C10 55°", "relative_energy_ev": 0.049}

CC(C)(C)COC(=S)CC(N)=O:

{"conformer": "1", "shape": "C1-C2-C5-O6 -61°; C2-C5-O6-C7 178°; C5-O6-C7-S8 1°; O6-C7-C9-C10 95°; C7-C9-C10-N11 64°", "relative_energy_ev": 0.000}
{"conformer": "2", "shape": "C1-C2-C5-O6 -60°; C2-C5-O6-C7 -177°; C5-O6-C7-S8 -1°; O6-C7-C9-C10 -87°; C7-C9-C10-N11 -54°", "relative_energy_ev": 0.001}
{"conformer": "3", "shape": "C1-C2-C5-O6 -59°; C2-C5-O6-C7 -112°; C5-O6-C7-S8 -5°; O6-C7-C9-C10 -91°; C7-C9-C10-N11 -70°", "relative_energy_ev": 0.034}
{"conformer": "4", "shape": "C1-C2-C5-O6 -63°; C2-C5-O6-C7 179°; C5-O6-C7-S8 -2°; O6-C7-C9-C10 -77°; C7-C9-C10-N11 40°", "relative_energy_ev": 0.045}

COC(=O)c1cc(SC)[nH]n1:

{"conformer": "1", "shape": "C1-O2-C3-O4 0°; O2-C3-C5-C6 -178°; C6-C7-S8-C9 -86°", "relative_energy_ev": 0.000}
{"conformer": "2", "shape": "C1-O2-C3-O4 1°; O2-C3-C5-C6 1°; C6-C7-S8-C9 -84°", "relative_energy_ev": 0.031}
{"conformer": "3", "shape": "C1-O2-C3-O4 0°; O2-C3-C5-C6 1°; C6-C7-S8-C9 -1°", "relative_energy_ev": 0.069}
{"conformer": "4", "shape": "C1-O2-C3-O4 -173°; O2-C3-C5-C6 -168°; C6-C7-S8-C9 -85°", "relative_energy_ev": 0.324}

N#CCS[C@H]1C[C@H]2CCCN[C@H]2O1:

{"conformer": "1", "shape": "C2-C3-S4-C5 84°; C3-S4-C5-C6 -168°; C6 on C7 equatorial; O13 on C12 axial", "relative_energy_ev": 0.000}
{"conformer": "2", "shape": "C2-C3-S4-C5 179°; C3-S4-C5-C6 -178°; C6 on C7 equatorial; O13 on C12 axial", "relative_energy_ev": 0.028}
{"conformer": "3", "shape": "C2-C3-S4-C5 -66°; C3-S4-C5-C6 -175°; C6 on C7 axial; O13 on C12 equatorial", "relative_energy_ev": 0.072}
{"conformer": "4", "shape": "C2-C3-S4-C5 -65°; C3-S4-C5-C6 -176°; C6 on C7 equatorial; O13 on C12 axial", "relative_energy_ev": 0.100}
{"conformer": "5", "shape": "C2-C3-S4-C5 74°; C3-S4-C5-C6 -79°; C6 on C7 axial; O13 on C12 equatorial", "relative_energy_ev": 0.124}